# Computed bonds broken and formed (gas phase, 298.15 K, bond dissociation enthalpies in kcal/mol, ±0.5 kcal/mol)

C=CC1CC1P(C)C + ClCl → C=CCl + CP(C)C1CC1Cl
Broken: C-C in C=CC1CC1P(C)C 109.8, Cl-Cl in ClCl 57.8
Formed: C-Cl in C=CCl 94.6, C-Cl in CP(C)C1CC1Cl 91.5
ΔH = 167.6 - 186.1 = -18.5 kcal/mol

CC(=O)OC1CC1C#N + N → N#CN + CC(=O)OC1CC1
Broken: C-C in CC(=O)OC1CC1C#N 129.2, N-H in N 107.2
Formed: C-N in N#CN 116.9, C-H in CC(=O)OC1CC1 108.9
ΔH = 236.4 - 225.8 = 10.6 kcal/mol